Calculated electron affinities of radicals (gas phase, 298.15 K, machine-learned potential, ±0.5 kcal/mol)

radical,anion,electron affinity (kcal/mol)
N#C[CH]OC(=N)CBr,N#C[CH-]OC(=N)CBr,44.9
N=C([CH]C=O)OCO,N=C([CH-]C=O)OCO,67.8